**Tautomers (computed, gas phase, 298.15 K, from a machine-learned potential, ±0.03 eV)**

tautomer A: tautomer B; ΔH (A to B) (eV); ΔG (A to B) (eV)
CSc1cccc2cc(C(=O)O)[nH]c12: CSc1cccc2c1=NC(C(=O)O)C=2; 1.449; 1.450
CSc1cccc2cc(C(=O)O)[nH]c12: CSc1cccc2c1=NC(=C(O)O)C=2; 1.430; 1.446